Computed bond strengths (gas phase, 298.15 K, from a machine-learned potential, ±2 kJ/mol):

COCOC(=O)CC(C)C

bond  radicals formed            bond dissociation enthalpy (kJ/mol)
C-H   [CH2]C(C)CC(=O)OCOC + [H]  425.0
C-H   [CH2]OCOC(=O)CC(C)C + [H]  410.0
C-H   CO[CH]OC(=O)CC(C)C + [H]   409.1
C-H   COCOC(=O)C[C](C)C + [H]    406.5
C-O   COC[O] + CC(C)C[C]=O       402.9
C-H   COCOC(=O)[CH]C(C)C + [H]   393.4
C-C   COCO[C]=O + [CH2]C(C)C     386.9
C-C   C[CH]CC(=O)OCOC + [CH3]    372.8
C-O   [CH2]OC + CC(C)CC([O])=O   372.4
C-O   C[O] + [CH2]OC(=O)CC(C)C   369.6
C-C   [CH2]C(=O)OCOC + C[CH]C    354.7
C-O   [CH3] + CC(C)CC(=O)OC[O]   344.0

COCOC(=O)CC1CC1

bond  radicals formed            bond dissociation enthalpy (kJ/mol)
C-H   COCOC(=O)CC1[CH]C1 + [H]   455.8
C-H   COCOC(=O)C[C]1CC1 + [H]    449.5
C-H   CO[CH]OC(=O)CC1CC1 + [H]   410.8
C-H   [CH2]OCOC(=O)CC1CC1 + [H]  407.3
C-O   COC[O] + O=[C]CC1CC1       404.1
C-C   [CH2]C(=O)OCOC + [CH]1CC1  398.1
C-H   COCOC(=O)[CH]C1CC1 + [H]   376.7
C-O   [CH2]OC + [O]C(=O)CC1CC1   374.0
C-C   COCO[C]=O + [CH2]C1CC1     373.6
C-O   C[O] + [CH2]OC(=O)CC1CC1   371.6
C-O   [CH3] + [O]COC(=O)CC1CC1   345.8

COCOC(=O)CC1CO1

bond  radicals formed            bond dissociation enthalpy (kJ/mol)
C-H   COCOC(=O)CC1[CH]O1 + [H]   434.9
C-H   COCOC(=O)C[C]1CO1 + [H]    430.6
C-H   CO[CH]OC(=O)CC1CO1 + [H]   410.8
C-H   [CH2]OCOC(=O)CC1CO1 + [H]  407.3
C-O   COC[O] + O=[C]CC1CO1       405.4
C-H   COCOC(=O)[CH]C1CO1 + [H]   387.2
C-C   [CH2]C(=O)OCOC + [CH]1CO1  385.3
C-O   [CH2]OC + [O]C(=O)CC1CO1   378.0
C-C   COCO[C]=O + [CH2]C1CO1     373.2
C-O   C[O] + [CH2]OC(=O)CC1CO1   371.8
C-O   [CH3] + [O]COC(=O)CC1CO1   346.0

COCOC(=O)CC=O

bond  radicals formed          bond dissociation enthalpy (kJ/mol)
C-H   CO[CH]OC(=O)CC=O + [H]   412.2
C-H   [CH2]OCOC(=O)CC=O + [H]  408.5
C-O   COC[O] + O=[C]CC=O       405.5
C-O   [CH2]OC + [O]C(=O)CC=O   381.7
C-H   COCOC(=O)[CH]C=O + [H]   380.2
C-H   COCOC(=O)C[C]=O + [H]    374.4
C-O   C[O] + [CH2]OC(=O)CC=O   373.3
C-C   COCO[C]=O + [CH2]C=O     348.1
C-O   [CH3] + [O]COC(=O)CC=O   347.6
C-C   [CH2]C(=O)OCOC + [CH]=O  326.9

COCOC(=O)CCO

bond  radicals formed          bond dissociation enthalpy (kJ/mol)
O-H   COCOC(=O)CC[O] + [H]     452.1
C-H   [CH2]OCOC(=O)CCO + [H]   412.6
C-H   CO[CH]OC(=O)CCO + [H]    411.3
C-O   COC[O] + O=[C]CCO        409.4
C-H   COCOC(=O)[CH]CO + [H]    403.2
C-O   [CH2]CC(=O)OCOC + [OH]   402.9
C-H   COCOC(=O)C[CH]O + [H]    399.0
C-C   COCO[C]=O + [CH2]CO      396.8
C-O   [CH2]OC + [O]C(=O)CCO    382.2
C-O   C[O] + [CH2]OC(=O)CCO    372.6
C-C   [CH2]C(=O)OCOC + [CH2]O  358.9
C-O   [CH3] + [O]COC(=O)CCO    346.8

COCOC(=O)CCc1ccccc1

bond  radicals formed                 bond dissociation enthalpy (kJ/mol)
C-H   COCOC(=O)CCc1[c]cccc1 + [H]     473.8
C-H   COCOC(=O)CCc1cc[c]cc1 + [H]     472.6
C-H   COCOC(=O)CCc1c[c]ccc1 + [H]     471.0
C-C   [CH2]CC(=O)OCOC + [c]1ccccc1    433.5
C-H   CO[CH]OC(=O)CCc1ccccc1 + [H]    413.7
C-H   [CH2]OCOC(=O)CCc1ccccc1 + [H]   410.0
C-O   COC[O] + O=[C]CCc1ccccc1        407.5
C-H   COCOC(=O)[CH]Cc1ccccc1 + [H]    398.1
C-C   COCO[C]=O + [CH2]Cc1ccccc1      392.7
C-O   [CH2]OC + [O]C(=O)CCc1ccccc1    378.6
C-H   COCOC(=O)C[CH]c1ccccc1 + [H]    375.9
C-O   C[O] + [CH2]OC(=O)CCc1ccccc1    374.7
C-O   [CH3] + [O]COC(=O)CCc1ccccc1    348.4
C-C   [CH2]C(=O)OCOC + [CH2]c1ccccc1  315.6